Conformers, computed (gas phase, atoms numbered as in the SMILES, hydrogens last, machine-learned potential, ±0.004 eV)

**C=C/C=C\N[C@H](C=C)CC**

conformer	shape	energy above the lowest (eV)
1	C1-C2-C3-C4 179°; C3-C4-N5-C6 154°; C4-N5-C6-C7 -75°; N5-C6-C7-C8 -1°; N5-C6-C9-C10 -63°	0.000
2	C1-C2-C3-C4 179°; C3-C4-N5-C6 155°; C4-N5-C6-C7 -71°; N5-C6-C7-C8 -5°; N5-C6-C9-C10 -174°	0.032
3	C1-C2-C3-C4 179°; C3-C4-N5-C6 148°; C4-N5-C6-C7 68°; N5-C6-C7-C8 -131°; N5-C6-C9-C10 -54°	0.042
4	C1-C2-C3-C4 177°; C3-C4-N5-C6 148°; C4-N5-C6-C7 -78°; N5-C6-C7-C8 -124°; N5-C6-C9-C10 -62°	0.050
5	C1-C2-C3-C4 -180°; C3-C4-N5-C6 -152°; C4-N5-C6-C7 -65°; N5-C6-C7-C8 127°; N5-C6-C9-C10 63°	0.057

**C=C/C=C/N[C@H](C=C)CO**

conformer	shape	energy above the lowest (eV)
1	C1-C2-C3-C4 -180°; C3-C4-N5-C6 151°; C4-N5-C6-C7 -78°; N5-C6-C7-C8 2°; N5-C6-C9-O10 -59°	0.000
2	C1-C2-C3-C4 -180°; C3-C4-N5-C6 158°; C4-N5-C6-C7 -63°; N5-C6-C7-C8 -12°; N5-C6-C9-O10 59°	0.013
3	C1-C2-C3-C4 180°; C3-C4-N5-C6 -14°; C4-N5-C6-C7 -154°; N5-C6-C7-C8 112°; N5-C6-C9-O10 57°	0.028
4	C1-C2-C3-C4 180°; C3-C4-N5-C6 -150°; C4-N5-C6-C7 -64°; N5-C6-C7-C8 127°; N5-C6-C9-O10 -57°	0.042
5	C1-C2-C3-C4 -180°; C3-C4-N5-C6 -157°; C4-N5-C6-C7 60°; N5-C6-C7-C8 3°; N5-C6-C9-O10 -56°	0.068

**C=C/C=C\N[C@H](C=C)CO**

conformer	shape	energy above the lowest (eV)
1	C1-C2-C3-C4 179°; C3-C4-N5-C6 150°; C4-N5-C6-C7 -74°; N5-C6-C7-C8 120°; N5-C6-C9-O10 -57°	0.000
2	C1-C2-C3-C4 178°; C3-C4-N5-C6 155°; C4-N5-C6-C7 -63°; N5-C6-C7-C8 117°; N5-C6-C9-O10 61°	0.042
3	C1-C2-C3-C4 30°; C3-C4-N5-C6 150°; C4-N5-C6-C7 -81°; N5-C6-C7-C8 -125°; N5-C6-C9-O10 -58°	0.055
4	C1-C2-C3-C4 -177°; C3-C4-N5-C6 -152°; C4-N5-C6-C7 -165°; N5-C6-C7-C8 10°; N5-C6-C9-O10 -173°	0.079
5	C1-C2-C3-C4 -25°; C3-C4-N5-C6 -155°; C4-N5-C6-C7 -72°; N5-C6-C7-C8 -14°; N5-C6-C9-O10 -61°	0.083